**Bonds broken and formed (calculated, gas phase, 298.15 K, bond dissociation enthalpies in kcal/mol, ±0.5 kcal/mol)**

FC(F)C1(Cl)CC1 + BrBr -> ClC1(Br)CC1 + FC(F)Br: ΔH 4.4 kcal/mol
  broken: C-C in FC(F)C1(Cl)CC1 100.0, Br-Br in BrBr 46.0
  formed: C-Br in ClC1(Br)CC1 71.6, C-Br in FC(F)Br 70.0